**Calculated conformers (gas phase, atoms numbered as in the SMILES, hydrogens last, ±0.1 kcal/mol)**

CC(=O)OCC(=O)c1ccc(C)cc1:

conformer: shape | energy above the lowest (kcal/mol)
1: C1-C2-O4-C5 -171°; C2-O4-C5-C6 75°; O4-C5-C6-O7 -1°; C5-C6-C8-C9 1° | 0.00
2: C1-C2-O4-C5 178°; C2-O4-C5-C6 -62°; O4-C5-C6-O7 152°; C5-C6-C8-C9 158° | 1.43
3: C1-C2-O4-C5 -178°; C2-O4-C5-C6 128°; O4-C5-C6-O7 123°; C5-C6-C8-C9 163° | 1.43
4: C1-C2-O4-C5 180°; C2-O4-C5-C6 -180°; O4-C5-C6-O7 0°; C5-C6-C8-C9 -180° | 1.98

CC(C)(C)C(=O)CC(F)(F)F:

1: C1-C2-C5-O6 -135°; C2-C5-C7-C8 159°; C5-C7-C8-F9 -55° | 0.00
2: C1-C2-C5-O6 4°; C2-C5-C7-C8 118°; C5-C7-C8-F9 64° | 0.13
3: C1-C2-C5-O6 -162°; C2-C5-C7-C8 86°; C5-C7-C8-F9 -70° | 1.00

CC(C)(C)C(=O)C[C@@H]1CO1:

1: C1-C2-C5-O6 3°; C2-C5-C7-C8 -122°; C5-C7-C8-C9 153° | 0.00
2: C1-C2-C5-O6 125°; C2-C5-C7-C8 -129°; C5-C7-C8-C9 152° | 0.03
3: C1-C2-C5-O6 -17°; C2-C5-C7-C8 163°; C5-C7-C8-C9 -94° | 0.17
4: C1-C2-C5-O6 116°; C2-C5-C7-C8 135°; C5-C7-C8-C9 -98° | 0.44
5: C1-C2-C5-O6 47°; C2-C5-C7-C8 95°; C5-C7-C8-C9 40° | 0.74

CC(C)(C)C(=O)COC(F)(F)F:

1: C1-C2-C5-O6 19°; C2-C5-C7-O8 -169°; C5-C7-O8-C9 92°; C7-O8-C9-F10 70° | 0.00
2: C1-C2-C5-O6 -21°; C2-C5-C7-O8 169°; C5-C7-O8-C9 179°; C7-O8-C9-F10 -179° | 0.15
3: C1-C2-C5-O6 14°; C2-C5-C7-O8 -41°; C5-C7-O8-C9 -94°; C7-O8-C9-F10 53° | 0.27
4: C1-C2-C5-O6 18°; C2-C5-C7-O8 86°; C5-C7-O8-C9 -170°; C7-O8-C9-F10 -177° | 1.21

CC(C)(C)CC(=O)C#N:

1: C1-C2-C5-C6 177°; C2-C5-C6-O7 87° | 0.00
2: C1-C2-C5-C6 -180°; C2-C5-C6-O7 -1° | 0.02